Bond lengths and angles, computed (gas phase, atoms numbered as in the SMILES, hydrogens last):

CO/C(C[SiH3])=N\CCC(C)=O

bond: length (Å)
C1-O2: 1.422
O2-C3: 1.358
C3-C4: 1.496
C4-Si5: 1.881
C3=N6: 1.269
N6-C7: 1.457
C7-C8: 1.521
C8-C9: 1.518
C9-C10: 1.502
C9=O11: 1.212

angle: value (degrees)
C1-O2-C3: 119.0
O2-C3-C4: 120.4
O2-C3-N6: 120.2
C4-C3-N6: 119.4
C3-C4-Si5: 109.9
C3-N6-C7: 118.2
N6-C7-C8: 108.9
C7-C8-C9: 109.8
C8-C9-C10: 117.3
C8-C9-O11: 120.3
C10-C9-O11: 122.4

CO/C(C[SiH3])=N/CCCO

bond: length (Å)
C1-O2: 1.427
O2-C3: 1.347
C3-C4: 1.494
C4-Si5: 1.884
C3=N6: 1.269
N6-C7: 1.461
C7-C8: 1.522
C8-C9: 1.522
C9-O10: 1.415

angle: value (degrees)
C1-O2-C3: 115.8
O2-C3-C4: 110.8
O2-C3-N6: 120.9
C4-C3-N6: 128.3
C3-C4-Si5: 111.7
C3-N6-C7: 119.0
N6-C7-C8: 110.5
C7-C8-C9: 113.1
C8-C9-O10: 112.6